Effects of one substituent, computed (gas phase, 298.15 K, ±0.02 eV)

Bond dissociation enthalpy:

substituent: molecule; product; bond dissociation enthalpy (eV)
- formyl: CC(C=O)CC(=O)O; [CH3] + O=C[CH]CC(=O)O; 3.518
- acetyl: CC(=O)C(C)CC(=O)O; CC(=O)[CH]CC(=O)O + [CH3]; 3.591
- mercapto: CC(S)CC(=O)O; [CH3] + O=C(O)C[CH]S; 3.697
- ethyl: CCC(C)CC(=O)O; CC[CH]CC(=O)O + [CH3]; 3.833
- methyl: CC(C)CC(=O)O; [CH3] + C[CH]CC(=O)O; 3.848
- hydroxymethyl: CC(CO)CC(=O)O; [CH3] + O=C(O)C[CH]CO; 3.853
- acetoxy: CC(=O)OC(C)CC(=O)O; CC(=O)O[CH]CC(=O)O + [CH3]; 3.937
- fluoro: CC(F)CC(=O)O; [CH3] + O=C(O)C[CH]F; 4.048

- propynyl: CC#CC(CN)C(=O)O; CC#C[CH]CN + O=[C]O; 3.471
- 4-cyanophenyl: N#Cc1ccc(C(CN)C(=O)O)cc1; N#Cc1ccc([CH]CN)cc1 + O=[C]O; 3.482
- mercapto: NCC(S)C(=O)O; NC[CH]S + O=[C]O; 3.682
- methylthio: CSC(CN)C(=O)O; CS[CH]CN + O=[C]O; 3.747
- cyanomethyl: N#CCC(CN)C(=O)O; N#CC[CH]CN + O=[C]O; 4.018
- H: NCCC(=O)O; [CH2]CN + O=[C]O; 4.105

Deprotonation enthalpy:

substituent: molecule; product; deprotonation enthalpy (eV)
- nitro: CC(=O)CNC(=O)OC[N+](=O)[O-]; CC(=O)CNC(=O)O[CH-][N+](=O)[O-]; 14.882
- formyl: CC(=O)CNC(=O)OCC=O; CC(=O)CNC(=O)O[CH-]C=O; 15.291
- acetyl: CC(=O)CNC(=O)OCC(C)=O; CC(=O)[CH-]OC(=O)NCC(C)=O; 15.425
- methylsulfonyl: CC(=O)CNC(=O)OCS(C)(=O)=O; CC(=O)CNC(=O)O[CH-]S(C)(=O)=O; 15.696
- methoxycarbonyl: COC(=O)COC(=O)NCC(C)=O; COC(=O)[CH-]OC(=O)NCC(C)=O; 15.718
- carboxy: CC(=O)CNC(=O)OCC(=O)O; CC(=O)CNC(=O)O[CH-]C(=O)O; 15.762
- cyano: CC(=O)CNC(=O)OCC#N; CC(=O)CNC(=O)O[CH-]C#N; 15.820
- carbamoyl: CC(=O)CNC(=O)OCC(N)=O; CC(=O)CNC(=O)O[CH-]C(N)=O; 16.090